## Conformers, calculated (isolated molecules, atoms numbered as in the SMILES, hydrogens last, machine-learned potential, ±0.1 kcal/mol)

### CCO[C@H]1CCC[C@H]1/C=N\C(=N\O)N(C(C)=O)c1cnsc1

conformer: shape | relative energy (kcal/mol)
- 1: C1-C2-O3-C4 175°; C2-O3-C4-C5 81°; C7-C8-C9-N10 -133°; C9-N10-C11-N12 77°; C11-N12-O13-H37 -175° | 0.00
- 2: C1-C2-O3-C4 173°; C2-O3-C4-C5 82°; C7-C8-C9-N10 -135°; C9-N10-C11-N12 66°; C11-N12-O13-H37 -178° | 0.22
- 3: C1-C2-O3-C4 -83°; C2-O3-C4-C5 147°; C7-C8-C9-N10 -135°; C9-N10-C11-N12 -59°; C11-N12-O13-H37 177° | 2.29

### CCO[C@H]1CCC[C@H]1/C=N/CN(C)c1cnno1

- 1: C1-C2-O3-C4 175°; C2-O3-C4-C5 76°; C7-C8-C9-N10 -12°; C9-N10-C11-N12 -121°; N10-C11-N12-C13 -63° | 0.00
- 2: C1-C2-O3-C4 64°; C2-O3-C4-C5 71°; C7-C8-C9-N10 -5°; C9-N10-C11-N12 -110°; N10-C11-N12-C13 -66° | 0.46
- 3: C1-C2-O3-C4 177°; C2-O3-C4-C5 78°; C7-C8-C9-N10 -123°; C9-N10-C11-N12 -126°; N10-C11-N12-C13 -72° | 0.91
- 4: C1-C2-O3-C4 -69°; C2-O3-C4-C5 108°; C7-C8-C9-N10 0°; C9-N10-C11-N12 -112°; N10-C11-N12-C13 -66° | 1.24
- 5: C1-C2-O3-C4 176°; C2-O3-C4-C5 148°; C7-C8-C9-N10 -119°; C9-N10-C11-N12 -117°; N10-C11-N12-C13 -71° | 1.24